Computed effects of one substituent (isolated molecules, 298.15 K, machine-learned potential, ±0.6 kcal/mol)

**Bond dissociation enthalpy**

| substituent | molecule | product | bond dissociation enthalpy (kcal/mol) |
| --- | --- | --- | --- |
| aminomethyl | NCc1ccc2nc(CN)[nH]c2c1 | NCc1[c]cc2nc(CN)[nH]c2c1 + [H] | 112.8 |
| acetamido | CC(=O)Nc1nc2ccc(CN)cc2[nH]1 | CC(=O)Nc1nc2c[c]c(CN)cc2[nH]1 + [H] | 112.8 |
| methyl | Cc1nc2ccc(CN)cc2[nH]1 | Cc1nc2c[c]c(CN)cc2[nH]1 + [H] | 112.8 |
| tert-butyl | CC(C)(C)c1nc2ccc(CN)cc2[nH]1 | CC(C)(C)c1nc2c[c]c(CN)cc2[nH]1 + [H] | 112.8 |
| phenyl | NCc1ccc2nc(-c3ccccc3)[nH]c2c1 | NCc1[c]cc2nc(-c3ccccc3)[nH]c2c1 + [H] | 112.9 |
| bromo | NCc1ccc2nc(Br)[nH]c2c1 | NCc1[c]cc2nc(Br)[nH]c2c1 + [H] | 113.0 |
| methylsulfonyl | CS(=O)(=O)c1nc2ccc(CN)cc2[nH]1 | CS(=O)(=O)c1nc2c[c]c(CN)cc2[nH]1 + [H] | 113.0 |
| carboxy | NCc1ccc2nc(C(=O)O)[nH]c2c1 | NCc1[c]cc2nc(C(=O)O)[nH]c2c1 + [H] | 113.1 |

| substituent | molecule | product | bond dissociation enthalpy (kcal/mol) |
| --- | --- | --- | --- |
| trimethylsilyl | C[Si](C)(C)[SiH2]C[SiH3] | C[Si](C)(C)[SiH]C[SiH3] + [H] | 88.4 |
| methylthio | CS[SiH2]C[SiH3] | CS[SiH]C[SiH3] + [H] | 90.0 |
| mercapto | [SiH3]C[SiH2]S | [SiH3]C[SiH]S + [H] | 90.7 |
| H | [SiH3]C[SiH3] | [SiH2]C[SiH3] + [H] | 91.8 |
| allyl | C=CC[SiH2]C[SiH3] | C=CC[SiH]C[SiH3] + [H] | 92.8 |
| methoxy | CO[SiH2]C[SiH3] | CO[SiH]C[SiH3] + [H] | 93.1 |
| 2-hydroxyethyl | OCC[SiH2]C[SiH3] | OCC[SiH]C[SiH3] + [H] | 93.5 |

**Hydrogenation of the C#C bond to C=C with [H][H]**

| substituent | molecule | product | reaction enthalpy (kcal/mol) |
| --- | --- | --- | --- |
| cyano | N#CCC#Cc1ccc(N)cc1 | N#CCC=Cc1ccc(N)cc1 | -42.6 |
| trifluoromethoxy | Nc1ccc(C#CCOC(F)(F)F)cc1 | Nc1ccc(C=CCOC(F)(F)F)cc1 | -42.4 |
| carboxy | Nc1ccc(C#CCC(=O)O)cc1 | Nc1ccc(C=CCC(=O)O)cc1 | -41.0 |
| isopropenyl | C=C(C)CC#Cc1ccc(N)cc1 | C=C(C)CC=Cc1ccc(N)cc1 | -39.1 |
| cyclobutyl | Nc1ccc(C#CCC2CCC2)cc1 | Nc1ccc(C=CCC2CCC2)cc1 | -38.5 |
| H | CC#Cc1ccc(N)cc1 | CC=Cc1ccc(N)cc1 | -38.5 |